# Calculated conformers (gas phase, atoms numbered as in the SMILES, hydrogens last, ±0.4 kJ/mol)

## CO[C@@]1(O)[C@@H](C(C)C)C[C@@H]([N+](=O)[O-])[C@@]1(C)C(N)(F)F

conformer	shape	energy above the lowest (kJ/mol)
1	C1-O2-C3-O4 27°; O2-C3-O4-H23 70°; C3-C5-C6-C7 -55°; C9-C10-N11-O12 -152°; C10-C14-C16-N17 -60°; hydrogen bond N17-H···O12 2.11 Å	0.00
2	C1-O2-C3-O4 39°; O2-C3-O4-H23 71°; C3-C5-C6-C7 166°; C9-C10-N11-O12 27°; C10-C14-C16-N17 -61°; hydrogen bond N17-H···O12 2.07 Å	2.15
3	C1-O2-C3-O4 33°; O2-C3-O4-H23 72°; C3-C5-C6-C7 -59°; C9-C10-N11-O12 18°; C10-C14-C16-N17 61°; hydrogen bond N17-H···O2 2.13 Å	3.08
4	C1-O2-C3-O4 31°; O2-C3-O4-H23 -74°; C3-C5-C6-C7 83°; C9-C10-N11-O12 -160°; C10-C14-C16-N17 59°; hydrogen bond N17-H···O2 2.10 Å	3.29
5	C1-O2-C3-O4 18°; O2-C3-O4-H23 -76°; C3-C5-C6-C7 -69°; C9-C10-N11-O12 -157°; C10-C14-C16-N17 -70°; hydrogen bond N17-H···O12 2.09 Å	7.01

## CO[C@@]1(O)[C@@H](C(C)C)C[C@@H]([N+](=O)[O-])[C@]1(C)C(N)(F)F

conformer	shape	energy above the lowest (kJ/mol)
1	C1-O2-C3-O4 -36°; O2-C3-O4-H23 -62°; C3-C5-C6-C7 64°; C9-C10-N11-O12 36°; C10-C14-C16-N17 -152°; hydrogen bond O4-H···N17 2.08 Å	0.00
2	C1-O2-C3-O4 28°; O2-C3-O4-H23 77°; C3-C5-C6-C7 -54°; C9-C10-N11-O12 38°; C10-C14-C16-N17 177°; hydrogen bond N17-H···O4 2.03 Å	0.81
3	C1-O2-C3-O4 -32°; O2-C3-O4-H23 -93°; C3-C5-C6-C7 -171°; C9-C10-N11-O12 32°; C10-C14-C16-N17 -44°; hydrogen bond O4-H···N17 1.92 Å	2.03
4	C1-O2-C3-O4 29°; O2-C3-O4-H23 -94°; C3-C5-C6-C7 -59°; C9-C10-N11-O12 26°; C10-C14-C16-N17 67°; hydrogen bond N17-H···O13 2.04 Å	3.14
5	C1-O2-C3-O4 43°; O2-C3-O4-H23 -117°; C3-C5-C6-C7 -166°; C9-C10-N11-O12 35°; C10-C14-C16-N17 -46°; hydrogen bond O4-H···N17 1.91 Å	4.79

## CO[C@@]1(O)[C@@H](C(C)C)C[C@H]([N+](=O)[O-])[C@@]1(C)C(N)(F)F

conformer	shape	energy above the lowest (kJ/mol)
1	C1-O2-C3-O4 -21°; O2-C3-O4-H23 -67°; C3-C5-C6-C7 -70°; C9-C10-N11-O12 -21°; C10-C14-C16-N17 -85°; hydrogen bond N17-H···O13 2.16 Å	0.00
2	C1-O2-C3-O4 18°; O2-C3-O4-H23 -77°; C3-C5-C6-C7 -180°; C9-C10-N11-O12 -47°; C10-C14-C16-N17 170°; hydrogen bond O4-H···N17 2.10 Å	1.60
3	C1-O2-C3-O4 25°; O2-C3-O4-H23 -77°; C3-C5-C6-C7 -177°; C9-C10-N11-O12 -29°; C10-C14-C16-N17 36°; hydrogen bond N17-H···O13 2.28 Å	4.85
4	C1-O2-C3-O4 20°; O2-C3-O4-H23 171°; C3-C5-C6-C7 -69°; C9-C10-N11-O12 -48°; C10-C14-C16-N17 -177°; hydrogen bond O4-H···O12 1.99 Å; hydrogen bond N17-H···O2 2.10 Å	7.40
5	C1-O2-C3-O4 22°; O2-C3-O4-H23 -76°; C3-C5-C6-C7 -178°; C9-C10-N11-O12 128°; C10-C14-C16-N17 -75°	7.64

## CO[C@@]1(O)[C@@H](C(C)C)C[C@H]([N+](=O)[O-])[C@]1(C)C(N)(F)F

conformer	shape	energy above the lowest (kJ/mol)
1	C1-O2-C3-O4 -38°; O2-C3-O4-H23 -179°; C3-C5-C6-C7 -171°; C9-C10-N11-O12 -50°; C10-C14-C16-N17 -177°; hydrogen bond O4-H···O12 1.93 Å	0.00
2	C1-O2-C3-O4 20°; O2-C3-O4-H23 -148°; C3-C5-C6-C7 -150°; C9-C10-N11-O12 160°; C10-C14-C16-N17 -170°; hydrogen bond O4-H···N17 1.89 Å	4.66
3	C1-O2-C3-O4 44°; O2-C3-O4-H23 -178°; C3-C5-C6-C7 -162°; C9-C10-N11-O12 138°; C10-C14-C16-N17 58°; hydrogen bond O4-H···O13 2.24 Å; hydrogen bond N17-H···O12 2.29 Å	9.71
4	C1-O2-C3-O4 -38°; O2-C3-O4-H23 -153°; C3-C5-C6-C7 -163°; C9-C10-N11-O12 143°; C10-C14-C16-N17 -59°; hydrogen bond O4-H···N17 1.84 Å; hydrogen bond N17-H···O13 2.03 Å	10.54
5	C1-O2-C3-O4 22°; O2-C3-O4-H23 -141°; C3-C5-C6-C7 -55°; C9-C10-N11-O12 160°; C10-C14-C16-N17 68°	12.51

## CP(C)c1cc(C#CC(F)F)nnc1C=O

conformer	shape	energy above the lowest (kJ/mol)
1	C1-P2-C4-C5 109°; N13-C14-C15-O16 -176°	0.00
2	C1-P2-C4-C5 8°; N13-C14-C15-O16 -175°	0.15
3	C1-P2-C4-C5 109°; N13-C14-C15-O16 -176°	0.20
4	C1-P2-C4-C5 -109°; N13-C14-C15-O16 176°	0.47
5	C1-P2-C4-C5 126°; N13-C14-C15-O16 -178°	17.06

## CO[C@@]12CC[C@@H]1[C@@H]1[C@@H](NCC[C@@H]1N)[C@@]2(N)C(=O)Nc1ncc(S)[nH]1

conformer	shape	energy above the lowest (kJ/mol)
1	C1-O2-C3-C4 46°; C11-C12-N13-H41 53°; C8-C14-N15-H43 170°; C8-C14-C16-O17 -158°; C14-C16-N18-C19 178°; hydrogen bond N18-H···N9 1.80 Å; hydrogen bond N24-H···O17 2.04 Å	0.00
2	C1-O2-C3-C4 -56°; C11-C12-N13-H41 178°; C8-C14-N15-H43 75°; C8-C14-C16-O17 -86°; C14-C16-N18-C19 -175°; C6 on C7 axial; C14 on C8 equatorial; N13 on C12 equatorial; hydrogen bond N18-H···O2 1.83 Å; hydrogen bond N24-H···O17 2.05 Å	5.09
3	C1-O2-C3-C4 -56°; C11-C12-N13-H41 -65°; C8-C14-N15-H43 -172°; C8-C14-C16-O17 -80°; C14-C16-N18-C19 -175°; C6 on C7 axial; C14 on C8 equatorial; N13 on C12 equatorial; hydrogen bond N18-H···O2 1.79 Å; hydrogen bond N24-H···O17 2.05 Å	5.10
4	C1-O2-C3-C4 -61°; C11-C12-N13-H41 59°; C8-C14-N15-H43 76°; C8-C14-C16-O17 -72°; C14-C16-N18-C19 -177°; C6 on C7 axial; C14 on C8 equatorial; N13 on C12 equatorial; hydrogen bond N9-H···O2 2.15 Å; hydrogen bond N15-H···O17 2.15 Å; hydrogen bond N18-H···O2 1.80 Å; hydrogen bond N24-H···O17 2.05 Å	6.62
5	C1-O2-C3-C4 63°; C11-C12-N13-H41 -60°; C8-C14-N15-H43 -165°; C8-C14-C16-O17 -87°; C14-C16-N18-C19 -172°; C6 on C7 axial; C14 on C8 equatorial; N13 on C12 equatorial; hydrogen bond N18-H···O2 1.89 Å; hydrogen bond N24-H···O17 2.06 Å	9.50